## Geometry of CSc1ccc2nc(SC)[nH]c2c1, C9H10N2S2, computed (isolated molecules, Å, at the energy minimum)

23
CSc1ccc2nc(SC)[nH]c2c1 C9H10N2S2
C -4.3094 0.8106 -0.8218
S -3.6375 1.3754 0.7423
C -1.9566 0.8599 0.6495
C -1.1721 1.1473 1.7873
C 0.1646 0.8015 1.8561
C 0.7336 0.1534 0.7600
N 2.0339 -0.3002 0.5675
C 2.0200 -0.8269 -0.6272
S 3.3632 -1.5710 -1.4470
C 4.5973 -1.3868 -0.1514
N 0.7962 -0.7540 -1.2455
C -0.0568 -0.1222 -0.3623
C -1.4048 0.2149 -0.4516
H -3.8207 1.2970 -1.6634
H -4.2362 -0.2711 -0.9150
H -5.3588 1.0944 -0.8107
H -1.6386 1.6513 2.6232
H 0.7552 1.0250 2.7326
H 4.2718 -1.9013 0.7465
H 5.5053 -1.8393 -0.5411
H 4.7583 -0.3359 0.0635
H 0.5763 -1.1064 -2.1585
H -1.9839 -0.0154 -1.3329

Rotational constants (GHz): 2.103, 0.272, 0.242